Electron affinities of radicals (calculated, gas phase, 298.15 K, ±0.5 kcal/mol):

radical	anion	electron affinity (kcal/mol)
O=C1[CH]CC(c2ccncc2)N1	O=C1[CH-]CC(c2ccncc2)N1	41.6
O=C1CCC(c2ccncc2)[N]1	O=C1CCC(c2ccncc2)[N-]1	71.1
O=C1[CH]CCN1	O=C1[CH-]CCN1	32.3
O=C1CCC[N]1	O=C1CCC[N-]1	59.0